Computed bond strengths (isolated molecules, 298.15 K, some bonds left out, machine-learned potential, ±0.5 kcal/mol)

O=C([SiH3])C(=O)B(O)O

bond: radicals formed, bond dissociation enthalpy (kcal/mol)
C-Si: O=[C]C(=O)B(O)O + [SiH3], 64.2
C-C: O=[C][SiH3] + O=[C]B(O)O, 61.2
C-B: O=[C]C(=O)[SiH3] + O[B]O, 87.9
Si-H: O=C([SiH2])C(=O)B(O)O + hydrogen atom ([H]), 88.5
O-H: [O]B(O)C(=O)C(=O)[SiH3] + hydrogen atom ([H]), 110.5

CC(C)(C)COCc1ccc(C(F)(F)F)cc1

C-C: methyl radical ([CH3]) + C[C](C)COCc1ccc(C(F)(F)F)cc1, 88.6
C-C: tert-butyl radical (C[C](C)C) + [CH2]OCc1ccc(C(F)(F)F)cc1, 85.8
C-O: [CH2]C(C)(C)C + [O]Cc1ccc(C(F)(F)F)cc1, 87.8
C-O: CC(C)(C)C[O] + [CH2]c1ccc(C(F)(F)F)cc1, 72.8
C-C: [CH2]OCC(C)(C)C + FC(F)(F)c1cc[c]cc1, 99.9
C-C: CC(C)(C)COCc1cc[c]cc1 + F[C](F)F, 110.8
C-F: CC(C)(C)COCc1ccc([C](F)F)cc1 + fluorine atom ([F]), 119.3
C-H: [CH2]C(C)(C)COCc1ccc(C(F)(F)F)cc1 + hydrogen atom ([H]), 102.6
C-H: CC(C)(C)[CH]OCc1ccc(C(F)(F)F)cc1 + hydrogen atom ([H]), 96.3
C-H: CC(C)(C)CO[CH]c1ccc(C(F)(F)F)cc1 + hydrogen atom ([H]), 82.4
C-H: CC(C)(C)COCc1[c]cc(C(F)(F)F)cc1 + hydrogen atom ([H]), 113.1
C-H: CC(C)(C)COCc1c[c]c(C(F)(F)F)cc1 + hydrogen atom ([H]), 113.9

CCN1CCC(c2ccccc2)CC1=O

C-C: methyl radical ([CH3]) + [CH2]N1CCC(c2ccccc2)CC1=O, 83.6
C-N: ethyl radical ([CH2]C) + O=C1CC(c2ccccc2)CC[N]1, 93.3
C-C: CCN1CC[CH]CC1=O + phenyl radical ([c]1ccccc1), 102.2
C-H: [CH2]CN1CCC(c2ccccc2)CC1=O + hydrogen atom ([H]), 102.2
C-H: C[CH]N1CCC(c2ccccc2)CC1=O + hydrogen atom ([H]), 94.8
C-H: CCN1[CH]CC(c2ccccc2)CC1=O + hydrogen atom ([H]), 90.7
C-H: CCN1C[CH]C(c2ccccc2)CC1=O + hydrogen atom ([H]), 100.3
C-H: CCN1CC[C](c2ccccc2)CC1=O + hydrogen atom ([H]), 88.3
C-H: CCN1CCC(c2[c]cccc2)CC1=O + hydrogen atom ([H]), 112.1
C-H: CCN1CCC(c2c[c]ccc2)CC1=O + hydrogen atom ([H]), 112.5
C-H: CCN1CCC(c2cc[c]cc2)CC1=O + hydrogen atom ([H]), 113.0
C-H: CCN1CCC(c2ccccc2)[CH]C1=O + hydrogen atom ([H]), 94.6

Fc1ccc(Br)[nH]1

C-F: fluorine atom ([F]) + Brc1cc[c][nH]1, 128.4
C-Br: Fc1cc[c][nH]1 + bromine atom ([Br]), 86.7
C-H: Fc1[c]cc(Br)[nH]1 + hydrogen atom ([H]), 121.3
C-H: Fc1c[c]c(Br)[nH]1 + hydrogen atom ([H]), 120.6
N-H: FC1=CC=C(Br)[N]1 + hydrogen atom ([H]), 81.8

CCc1cc2cccc(C(=O)OC)c2[nH]1

C-C: methyl radical ([CH3]) + [CH2]c1cc2cccc(C(=O)OC)c2[nH]1, 74.9
C-C: ethyl radical ([CH2]C) + COC(=O)c1cccc2c[c][nH]c12, 110.6
C-C: CCc1cc2ccc[c]c2[nH]1 + CO[C]=O, 113.5
C-O: CCc1cc2cccc([C]=O)c2[nH]1 + methoxy radical (C[O]), 101.0
C-O: CCc1cc2cccc(C([O])=O)c2[nH]1 + methyl radical ([CH3]), 88.9
C-H: [CH2]Cc1cc2cccc(C(=O)OC)c2[nH]1 + hydrogen atom ([H]), 101.7
C-H: C[CH]c1cc2cccc(C(=O)OC)c2[nH]1 + hydrogen atom ([H]), 84.8
C-H: CCc1[c]c2cccc(C(=O)OC)c2[nH]1 + hydrogen atom ([H]), 119.9
C-H: CCc1cc2[c]ccc(C(=O)OC)c2[nH]1 + hydrogen atom ([H]), 112.8
C-H: CCc1cc2c[c]cc(C(=O)OC)c2[nH]1 + hydrogen atom ([H]), 113.2
C-H: CCc1cc2cc[c]c(C(=O)OC)c2[nH]1 + hydrogen atom ([H]), 114.0
N-H: CCC1=Cc2cccc(C(=O)OC)c2[N]1 + hydrogen atom ([H]), 100.0

SCc1ccc(Cl)cc1

C-S: sulfanyl radical ([SH]) + [CH2]c1ccc(Cl)cc1, 61.9
C-C: [CH2]S + Clc1cc[c]cc1, 96.9
C-Cl: SCc1cc[c]cc1 + chlorine atom ([Cl]), 97.1
S-H: [S]Cc1ccc(Cl)cc1 + hydrogen atom ([H]), 87.7
C-H: S[CH]c1ccc(Cl)cc1 + hydrogen atom ([H]), 83.7
C-H: SCc1[c]cc(Cl)cc1 + hydrogen atom ([H]), 113.0
C-H: SCc1c[c]c(Cl)cc1 + hydrogen atom ([H]), 114.5